**Calculated electron affinities of radicals (gas phase, 298.15 K, ±2 kJ/mol)**

radical,anion,electron affinity (kJ/mol)
COC1NCSCC1[NH],COC1NCSCC1[NH-],116.8
COC1[N]CSCC1N,COC1[N-]CSCC1N,166.6